Calculated reaction enthalpies from bond strengths (gas phase, 298.15 K, bond dissociation enthalpies in kJ/mol, machine-learned potential, ±2 kJ/mol):

CCCC(=O)NCC=O + Cl → CCl + CCC(=O)NCC=O
Broken: C-C in CCCC(=O)NCC=O 377, Cl-H in Cl 431
Formed: C-Cl in CCl 350, C-H in CCC(=O)NCC=O 426
ΔH = 808 - 776 = 32 kJ/mol

CCCC(=O)NCN + C → CCCC(=O)NCC + N
Broken: C-N in CCCC(=O)NCN 347, C-H in C 438
Formed: C-C in CCCC(=O)NCC 350, N-H in N 449
ΔH = 785 - 799 = -14 kJ/mol

CCCNC(=O)CC#N + S → CS + CCNC(=O)CC#N
Broken: C-C in CCCNC(=O)CC#N 379, S-H in S 380
Formed: C-S in CS 311, C-H in CCNC(=O)CC#N 429
ΔH = 759 - 740 = 19 kJ/mol

CCCNC(=O)CCC + O → CO + CCCC(=O)NCC
Broken: C-C in CCCNC(=O)CCC 378, O-H in O 496
Formed: C-O in CO 384, C-H in CCCC(=O)NCC 428
ΔH = 874 - 812 = 62 kJ/mol